Isomers (computed, isolated molecules, 298.15 K, machine-learned potential, ±0.3 kcal/mol):

C4H5N3O2:

| isomer | enthalpy above the lowest of these (kcal/mol) |
| --- | --- |
| COC(=O)n1nccn1 | 0.0 |
| CC(=O)Nc1cnon1 | 18.9 |

C11H18N4OS:

| isomer | enthalpy above the lowest of these (kcal/mol) |
| --- | --- |
| CS[C@@H]1CO[C@H](N(C)c2ccc(NN)cn2)C1 | 0.0 |
| CS[C@@H]1CO[C@@H](N(C)c2ccc(NN)cn2)C1 | 0.3 |